Computed conformers (isolated molecules, atoms numbered as in the SMILES, hydrogens last, from a machine-learned potential, ±0.004 eV):

**C#Cc1cccc([Si](C)(C)C)c1**

conformer  shape               energy above the lowest (eV)
1          C6-C7-Si8-C9 -180°  0.000
2          C6-C7-Si8-C9 0°     0.001

**NN1CCN(c2ccccc2)CC1**

conformer  shape                                  energy above the lowest (eV)
1          H14-N1-N2-C3 -82°; C4-N5-C6-C7 -153°   0.000
2          H14-N1-N2-C3 -33°; C4-N5-C6-C7 -3°     0.000
3          H14-N1-N2-C3 -92°; C4-N5-C6-C7 17°     0.004
4          H14-N1-N2-C3 81°; C4-N5-C6-C7 -152°    0.021
5          H14-N1-N2-C3 -167°; C4-N5-C6-C7 -170°  0.088

**C[C@@H](CC(F)F)OC(=O)CS(C)(=O)=O**

conformer  shape                                                                                      energy above the lowest (eV)
1          C1-C2-C3-C4 180°; C2-C3-C4-F5 59°; C1-C2-O7-C8 80°; C2-O7-C8-O9 4°; O7-C8-C10-S11 106°     0.000
2          C1-C2-C3-C4 -179°; C2-C3-C4-F5 -75°; C1-C2-O7-C8 143°; C2-O7-C8-O9 2°; O7-C8-C10-S11 106°  0.023
3          C1-C2-C3-C4 -63°; C2-C3-C4-F5 -175°; C1-C2-O7-C8 81°; C2-O7-C8-O9 5°; O7-C8-C10-S11 106°   0.051
4          C1-C2-C3-C4 -165°; C2-C3-C4-F5 -61°; C1-C2-O7-C8 84°; C2-O7-C8-O9 3°; O7-C8-C10-S11 107°   0.058
5          C1-C2-C3-C4 -60°; C2-C3-C4-F5 -175°; C1-C2-O7-C8 154°; C2-O7-C8-O9 4°; O7-C8-C10-S11 106°  0.074